Calculated conformers (isolated molecules, atoms numbered as in the SMILES, hydrogens last, ±0.4 kJ/mol):

c1ccc2cc(NC[C@@H]3CCSCN[C@H]4SCN[C@@H]34)ncc2c1

conformer: shape, relative energy (kJ/mol)
1: C5-C6-N7-C8 -18°; C6-N7-C8-C9 178°; N7-C8-C9-C10 -69°, 0.0
2: C5-C6-N7-C8 166°; C6-N7-C8-C9 -178°; N7-C8-C9-C10 -176°; hydrogen bond N7-H···N18 2.02 Å, 0.5
3: C5-C6-N7-C8 -162°; C6-N7-C8-C9 -116°; N7-C8-C9-C10 68°, 2.9
4: C5-C6-N7-C8 162°; C6-N7-C8-C9 119°; N7-C8-C9-C10 -66°, 4.5
5: C5-C6-N7-C8 38°; C6-N7-C8-C9 88°; N7-C8-C9-C10 66°, 12.0

c1ccc2cc(NC[C@@H]3CCSCN[C@H]4SCN[C@H]34)ncc2c1

1: C5-C6-N7-C8 162°; C6-N7-C8-C9 -170°; N7-C8-C9-C10 -156°; hydrogen bond N7-H···N18 2.15 Å, 0.0
2: C5-C6-N7-C8 -159°; C6-N7-C8-C9 66°; N7-C8-C9-C10 176°, 2.6
3: C5-C6-N7-C8 -166°; C6-N7-C8-C9 -118°; N7-C8-C9-C10 56°, 8.7
4: C5-C6-N7-C8 164°; C6-N7-C8-C9 -169°; N7-C8-C9-C10 -147°, 13.4
5: C5-C6-N7-C8 168°; C6-N7-C8-C9 77°; N7-C8-C9-C10 173°, 19.3

c1ccc2cc(OC3CCCOCCC3)ccc2c1

1: C5-C6-O7-C8 1°; C6-O7-C8-C9 160°, 0.0
2: C5-C6-O7-C8 2°; C6-O7-C8-C9 80°, 4.2
3: C5-C6-O7-C8 4°; C6-O7-C8-C9 78°, 9.1
4: C5-C6-O7-C8 -161°; C6-O7-C8-C9 68°, 10.1
5: C5-C6-O7-C8 -1°; C6-O7-C8-C9 -78°, 10.2